# Tautomeric equilibria (computed, isolated molecules, 298.15 K, ±1.9 kJ/mol)

tautomer A: tautomer B; ΔH (A to B) (kJ/mol); ΔG (A to B) (kJ/mol); B at equilibrium (%)
- CCNC(O)=C(N)C1CC1: CCNC(=O)C(N)C1CC1; -99.7; -101.3; >99
- CCN=C(O)C(N)C1CC1: CCNC(=O)C(N)C1CC1; -56.3; -57.8; >99
- CCNC(O)C(=N)C1CC1: CCNC(=O)C(N)C1CC1; -88.9; -90.3; >99
- CCNC(O)C(N)=C1CC1: CCNC(=O)C(N)C1CC1; -147.3; -146.2; >99